**Calculated reaction enthalpies from bond strengths (isolated molecules, 298.15 K, bond dissociation enthalpies in kJ/mol, ±2 kJ/mol)**

CC(=O)Oc1cc(C)cc(C(N)=O)c1 + ClCl -> Cl + CC(=O)Oc1cc(C)cc(C(N)=O)c1Cl; broken H-C in CC(=O)Oc1cc(C)cc(C(N)=O)c1 465.1, Cl-Cl in ClCl 242.0; formed H-Cl in Cl 431.1, C-Cl in CC(=O)Oc1cc(C)cc(C(N)=O)c1Cl 382.6; ΔH 707.1 - 813.7 = -106.6 kJ/mol

CCCCCO[N+](=O)[O-] + N -> NCO[N+](=O)[O-] + CCCC; broken C-C in CCCCCO[N+](=O)[O-] 378.5, N-H in N 448.6; formed C-N in NCO[N+](=O)[O-] 389.3, C-H in CCCC 423.9; ΔH 827.1 - 813.2 = 13.9 kJ/mol